Computed isomers (isolated molecules, 298.15 K):

C17H23ClFN3OS (±0.3 kcal/mol):

| isomer | relative enthalpy (kcal/mol) |
| --- | --- |
| CC(C)[C@](C)(c1cnoc1)N1[C@](C)(F)C[C@]2(C)S[C@H](Cl)C[C@]12C#N | 0.0 |
| CC(C)[C@](C)(c1cnoc1)N1[C@](C)(F)C[C@@]2(C)S[C@@H](Cl)C[C@@]12C#N | 1.4 |
| CC(C)[C@](C)(c1cnoc1)N1[C@](C)(F)C[C@@]2(C)S[C@H](Cl)C[C@]12C#N | 9.2 |
| CC(C)[C@](C)(c1cnoc1)N1[C@](C)(F)C[C@]2(C)S[C@H](Cl)C[C@@]12C#N | 13.6 |

C6H7NO3S (±0.5 kcal/mol):

| isomer | relative enthalpy (kcal/mol) |
| --- | --- |
| C[S@](=O)C(=O)CC(=O)CC#N | 0.0 |
| C=C/C=C(\SC)C(=O)[N+](=O)[O-] | 62.2 |

C9H15NO (±0.2 kcal/mol):

| isomer | relative enthalpy (kcal/mol) |
| --- | --- |
| CC(=O)N1CC[C@H]2CCC[C@H]21 | 0.0 |
| CC(=O)N1CC[C@H]2CCC[C@@H]21 | 10.4 |

C13H15NO3 (±0.3 kcal/mol):

| isomer | relative enthalpy (kcal/mol) |
| --- | --- |
| CC(C)/C=C/[C@H](C=O)c1ccc([N+](=O)[O-])cc1 | 0.0 |
| CC(C)/C=C\[C@H](C=O)c1ccc([N+](=O)[O-])cc1 | 0.6 |

C5H9NO5 (±0.5 kcal/mol):

| isomer | relative enthalpy (kcal/mol) |
| --- | --- |
| COOCC(=O)OCC(N)=O | 0.0 |
| C[C@H](CO)OC(=O)C[N+](=O)[O-] | 4.5 |
| COCCC(=O)OC[N+](=O)[O-] | 15.4 |
| CC(C)CC(=O)OO[N+](=O)[O-] | 77.8 |

C7H12FNO (±0.2 kcal/mol):

| isomer | relative enthalpy (kcal/mol) |
| --- | --- |
| C=C(C)C/C(=N\CF)OC | 0.0 |
| C=C(C)C/C(=N/CF)OC | 3.8 |